## Enthalpies of isomers of C13H17NO4S (calculated, gas phase, 298.15 K, ±3 kJ/mol)

isomer: relative enthalpy (kJ/mol)
CC(=O)N[C@H]1CCO[C@@H](S(=O)(=O)c2ccccc2)C1: 0.0
CS(=O)(=O)[C@H]1CC[C@H](COc2cccc(C=O)c2)N1: 77.8
NC[C@H]1[C@H]2OCOC[C@H]2[C@@H]1S(=O)(=O)c1ccccc1: 152.2